## Electron affinities of radicals, computed (gas phase, 298.15 K, machine-learned potential, ±0.5 kcal/mol)

{"radical": "C=CC1C[CH]C(=O)CC1", "anion": "C=CC1C[CH-]C(=O)CC1", "electron_affinity_kcal_per_mol": 38.5}
{"radical": "C=CC1CCC[CH]C1=O", "anion": "C=CC1CCC[CH-]C1=O", "electron_affinity_kcal_per_mol": 40.5}
{"radical": "C=C[C]1CCCCC1=O", "anion": "C=C[C-]1CCCCC1=O", "electron_affinity_kcal_per_mol": 41.0}
{"radical": "O=CC1CC[CH]C1=O", "anion": "O=CC1CC[CH-]C1=O", "electron_affinity_kcal_per_mol": 47.8}
{"radical": "O=C[C]1CCCC1=O", "anion": "O=C[C-]1CCCC1=O", "electron_affinity_kcal_per_mol": 62.7}